Computed tautomeric equilibria (gas phase, 298.15 K, ±3 kJ/mol)

{"tautomer_a": "CCc1cccc(C(=O)CC(=O)O)c1", "tautomer_b": "CCc1cccc(C(=O)C=C(O)O)c1", "delta_h_a_to_b_kj_per_mol": 18, "delta_g_a_to_b_kj_per_mol": 21}
{"tautomer_a": "CCc1cccc(C(=O)CC(=O)O)c1", "tautomer_b": "CCc1cccc(C(O)=CC(=O)O)c1", "delta_h_a_to_b_kj_per_mol": -9, "delta_g_a_to_b_kj_per_mol": -6}